## Isomers, calculated (isolated molecules, 298.15 K, from a machine-learned potential, ±0.011 eV)

### C9H11ClO

isomer	ΔH relative to the lowest isomer listed (eV)
C#C[C@]1(C=O)C[C@](Cl)(CC)C1	0.000
C#C[C@]1(C=O)C[C@@](Cl)(CC)C1	0.004

### C9H12N4O4S2

isomer	ΔH relative to the lowest isomer listed (eV)
C[C@@](C(=O)O)(c1nnno1)[C@@H]1CSCS[C@H]1/C=N/O	0.000
C[C@@](C(=O)O)(c1nnno1)[C@@H]1CSCS[C@@H]1/C=N\O	0.023
C[C@@](C(=O)O)(c1nnno1)[C@@H]1CSCS[C@@H]1/C=N/O	0.047

### C9H12O2

isomer	ΔH relative to the lowest isomer listed (eV)
C=C/C(=C\C(=O)OC)C1CC1	0.000
C=C/C(=C/C(=O)OC)C1CC1	0.058

### C15H18O2S

isomer	ΔH relative to the lowest isomer listed (eV)
O=C(OCS[C@@]12CCCC[C@@H]1C2)c1ccccc1	0.000
O=C(OCS[C@@]12CCCC[C@H]1C2)c1ccccc1	1.436